# Calculated conformers of NCc1cccc(/C=C/CC(F)(F)F)c1 (isolated molecules, atoms numbered as in the SMILES, hydrogens last, from a machine-learned potential, ±0.1 kcal/mol)

conformer	shape	energy above the lowest (kcal/mol)
1	H16-N1-C2-C3 -66°; N1-C2-C3-C4 -41°; C6-C7-C8-C9 -167°; C8-C9-C10-C11 119°; C9-C10-C11-F12 59°	0.00
2	H16-N1-C2-C3 -67°; N1-C2-C3-C4 -40°; C6-C7-C8-C9 -171°; C8-C9-C10-C11 -117°; C9-C10-C11-F12 -58°	0.06
3	H16-N1-C2-C3 58°; N1-C2-C3-C4 -84°; C6-C7-C8-C9 -166°; C8-C9-C10-C11 118°; C9-C10-C11-F12 178°	0.12
4	H16-N1-C2-C3 58°; N1-C2-C3-C4 90°; C6-C7-C8-C9 -13°; C8-C9-C10-C11 -118°; C9-C10-C11-F12 63°	0.17
5	H16-N1-C2-C3 60°; N1-C2-C3-C4 -81°; C6-C7-C8-C9 -168°; C8-C9-C10-C11 -119°; C9-C10-C11-F12 62°	0.19